Conformers of Nc1ccc(CC(=C=O)[N+](=O)[O-])cc1, computed (gas phase, atoms numbered as in the SMILES, hydrogens last, from a machine-learned potential, ±0.1 kcal/mol)

{"conformer": "1", "shape": "H15-N1-C2-C3 26°; C4-C5-C6-C7 -86°; C5-C6-C7-C8 -1°; C6-C7-N10-O11 180°", "delta_e_kcal_per_mol": 0.00}
{"conformer": "2", "shape": "H15-N1-C2-C3 157°; C4-C5-C6-C7 85°; C5-C6-C7-C8 1°; C6-C7-N10-O11 0°", "delta_e_kcal_per_mol": 0.07}
{"conformer": "3", "shape": "H15-N1-C2-C3 156°; C4-C5-C6-C7 -89°; C5-C6-C7-C8 -97°; C6-C7-N10-O11 -175°", "delta_e_kcal_per_mol": 0.96}
{"conformer": "4", "shape": "H15-N1-C2-C3 157°; C4-C5-C6-C7 84°; C5-C6-C7-C8 -100°; C6-C7-N10-O11 5°", "delta_e_kcal_per_mol": 1.02}